# Conformers (computed, gas phase, atoms numbered as in the SMILES, hydrogens last, ±0.1 kcal/mol)

## CC(=O)[C@@]1(F)Oc2c(C(C)C)ncc(Br)c2[C@H]1F

{"conformer": "1", "shape": "C1-C2-C4-F5 -149°; C7-C8-C9-C10 115°", "energy_above_the_lowest_kcal_per_mol": 0.00}
{"conformer": "2", "shape": "C1-C2-C4-F5 -148°; C7-C8-C9-C10 -63°", "energy_above_the_lowest_kcal_per_mol": 0.38}
{"conformer": "3", "shape": "C1-C2-C4-F5 41°; C7-C8-C9-C10 86°", "energy_above_the_lowest_kcal_per_mol": 0.81}
{"conformer": "4", "shape": "C1-C2-C4-F5 46°; C7-C8-C9-C10 117°", "energy_above_the_lowest_kcal_per_mol": 0.85}
{"conformer": "5", "shape": "C1-C2-C4-F5 47°; C7-C8-C9-C10 62°", "energy_above_the_lowest_kcal_per_mol": 1.10}

## CC(=O)[C@@]1(N(C)C(=O)c2cccc(C)c2)CCN(C(F)F)[C@@H]2N[C@@H]21

{"conformer": "1", "shape": "C1-C2-C4-N5 146°; C2-C4-N5-C6 92°; C4-N5-C7-O8 6°; N5-C7-C9-C10 46°; C17-N18-C19-F20 63°", "energy_above_the_lowest_kcal_per_mol": 0.00}
{"conformer": "2", "shape": "C1-C2-C4-N5 146°; C2-C4-N5-C6 94°; C4-N5-C7-O8 5°; N5-C7-C9-C10 49°; C17-N18-C19-F20 63°", "energy_above_the_lowest_kcal_per_mol": 0.00}
{"conformer": "3", "shape": "C1-C2-C4-N5 -43°; C2-C4-N5-C6 141°; C4-N5-C7-O8 14°; N5-C7-C9-C10 57°; C17-N18-C19-F20 170°", "energy_above_the_lowest_kcal_per_mol": 0.79}
{"conformer": "4", "shape": "C1-C2-C4-N5 146°; C2-C4-N5-C6 110°; C4-N5-C7-O8 -5°; N5-C7-C9-C10 -84°; C17-N18-C19-F20 63°", "energy_above_the_lowest_kcal_per_mol": 1.49}
{"conformer": "5", "shape": "C1-C2-C4-N5 131°; C2-C4-N5-C6 148°; C4-N5-C7-O8 -4°; N5-C7-C9-C10 135°; C17-N18-C19-F20 60°", "energy_above_the_lowest_kcal_per_mol": 3.31}

## CC(=O)[C@@]1(N(C)C(=O)c2cccc(C)c2)CCN(C(F)F)[C@@H]2N[C@H]21

{"conformer": "1", "shape": "C1-C2-C4-N5 -43°; C2-C4-N5-C6 151°; C4-N5-C7-O8 2°; N5-C7-C9-C10 141°; C17-N18-C19-F20 -52°", "energy_above_the_lowest_kcal_per_mol": 0.00}
{"conformer": "2", "shape": "C1-C2-C4-N5 39°; C2-C4-N5-C6 -148°; C4-N5-C7-O8 0°; N5-C7-C9-C10 44°; C17-N18-C19-F20 176°", "energy_above_the_lowest_kcal_per_mol": 0.68}
{"conformer": "3", "shape": "C1-C2-C4-N5 30°; C2-C4-N5-C6 74°; C4-N5-C7-O8 9°; N5-C7-C9-C10 -140°; C17-N18-C19-F20 -52°", "energy_above_the_lowest_kcal_per_mol": 0.92}
{"conformer": "4", "shape": "C1-C2-C4-N5 -62°; C2-C4-N5-C6 -51°; C4-N5-C7-O8 3°; N5-C7-C9-C10 40°; C17-N18-C19-F20 174°", "energy_above_the_lowest_kcal_per_mol": 1.91}
{"conformer": "5", "shape": "C1-C2-C4-N5 128°; C2-C4-N5-C6 91°; C4-N5-C7-O8 6°; N5-C7-C9-C10 41°; C17-N18-C19-F20 -52°", "energy_above_the_lowest_kcal_per_mol": 2.57}

## CC(=O)[C@@]1(N(C)C(=O)c2cccc(C)c2)CCN(C(F)F)[C@H]2N[C@H]21

{"conformer": "1", "shape": "C1-C2-C4-N5 45°; C2-C4-N5-C6 -157°; C4-N5-C7-O8 -3°; N5-C7-C9-C10 42°; C17-N18-C19-F20 -169°", "energy_above_the_lowest_kcal_per_mol": 0.00}
{"conformer": "2", "shape": "C1-C2-C4-N5 41°; C2-C4-N5-C6 -157°; C4-N5-C7-O8 -3°; N5-C7-C9-C10 -143°; C17-N18-C19-F20 -64°", "energy_above_the_lowest_kcal_per_mol": 0.01}
{"conformer": "3", "shape": "C1-C2-C4-N5 130°; C2-C4-N5-C6 95°; C4-N5-C7-O8 4°; N5-C7-C9-C10 -145°; C17-N18-C19-F20 54°", "energy_above_the_lowest_kcal_per_mol": 1.50}
{"conformer": "4", "shape": "C1-C2-C4-N5 73°; C2-C4-N5-C6 75°; C4-N5-C7-O8 9°; N5-C7-C9-C10 41°; C17-N18-C19-F20 -169°", "energy_above_the_lowest_kcal_per_mol": 2.13}
{"conformer": "5", "shape": "C1-C2-C4-N5 139°; C2-C4-N5-C6 105°; C4-N5-C7-O8 4°; N5-C7-C9-C10 48°; C17-N18-C19-F20 -60°", "energy_above_the_lowest_kcal_per_mol": 2.18}

## CC(=O)[C@@]1(N(C)C)[C@@](O)(C(F)F)[C@@](N)(CN)O[C@]1(C)S

{"conformer": "1", "shape": "C1-C2-C4-N5 -26°; C2-C4-N5-C6 -73°; C4-C8-O9-H30 -142°; C4-C8-C10-F11 179°; C8-C13-N14-H32 158°; hydrogen bond O9-H···N14 1.86 Å; hydrogen bond N14-H···N16 2.26 Å", "energy_above_the_lowest_kcal_per_mol": 0.00}
{"conformer": "2", "shape": "C1-C2-C4-N5 161°; C2-C4-N5-C6 -60°; C4-C8-O9-H30 -138°; C4-C8-C10-F11 62°; C8-C13-N14-H32 -79°; hydrogen bond O9-H···N14 1.85 Å; hydrogen bond N14-H···N16 2.19 Å", "energy_above_the_lowest_kcal_per_mol": 0.80}
{"conformer": "3", "shape": "C1-C2-C4-N5 -29°; C2-C4-N5-C6 146°; C4-C8-O9-H30 -126°; C4-C8-C10-F11 -60°; C8-C13-N14-H32 -129°; hydrogen bond O9-H···N14 1.74 Å; hydrogen bond N14-H···N16 2.24 Å", "energy_above_the_lowest_kcal_per_mol": 1.35}
{"conformer": "4", "shape": "C1-C2-C4-N5 31°; C2-C4-N5-C6 64°; C4-C8-O9-H30 175°; C4-C8-C10-F11 -154°; C8-C13-N14-H32 -53°", "energy_above_the_lowest_kcal_per_mol": 5.54}
{"conformer": "5", "shape": "C1-C2-C4-N5 163°; C2-C4-N5-C6 74°; C4-C8-O9-H30 -53°; C4-C8-C10-F11 56°; C8-C13-N14-H32 -62°", "energy_above_the_lowest_kcal_per_mol": 5.90}

## CC(=O)[C@@]1(N(C)C)[C@@](O)(C(F)F)[C@](N)(CN)O[C@@]1(C)S

{"conformer": "1", "shape": "C1-C2-C4-N5 -30°; C2-C4-N5-C6 146°; C4-C8-O9-H30 -110°; C4-C8-C10-F11 -66°; C8-C13-N14-H32 74°; hydrogen bond O9-H···N16 1.72 Å; hydrogen bond N14-H···O3 1.94 Å", "energy_above_the_lowest_kcal_per_mol": 0.00}
{"conformer": "2", "shape": "C1-C2-C4-N5 18°; C2-C4-N5-C6 -67°; C4-C8-O9-H30 4°; C4-C8-C10-F11 -45°; C8-C13-N14-H32 -174°; hydrogen bond O9-H···N5 1.93 Å; hydrogen bond N14-H···O3 2.15 Å", "energy_above_the_lowest_kcal_per_mol": 2.39}
{"conformer": "3", "shape": "C1-C2-C4-N5 13°; C2-C4-N5-C6 -65°; C4-C8-O9-H30 168°; C4-C8-C10-F11 -43°; C8-C13-N14-H32 -173°; hydrogen bond N14-H···O3 2.13 Å", "energy_above_the_lowest_kcal_per_mol": 3.37}
{"conformer": "4", "shape": "C1-C2-C4-N5 -25°; C2-C4-N5-C6 -69°; C4-C8-O9-H30 80°; C4-C8-C10-F11 44°; C8-C13-N14-H32 -167°; hydrogen bond N14-H···N16 2.18 Å; hydrogen bond N14-H···O3 2.13 Å", "energy_above_the_lowest_kcal_per_mol": 5.61}
{"conformer": "5", "shape": "C1-C2-C4-N5 19°; C2-C4-N5-C6 66°; C4-C8-O9-H30 3°; C4-C8-C10-F11 -57°; C8-C13-N14-H32 57°; hydrogen bond O9-H···N5 1.94 Å; hydrogen bond N14-H···O3 2.20 Å", "energy_above_the_lowest_kcal_per_mol": 6.24}